A molecule relaxed and distorted: calculated positions (Å); atoms in the order of the SMILES, hydrogens last

O=C(O)[C@H](CCc1ccccc1)C1CC1

7.304 eV higher:
atom x y z
O1 -1.479 1.414 -2.759
C2 -1.469 0.700 -1.771
O3 -2.709 0.217 -1.221
C4 -0.359 -0.150 -1.404
C5 0.938 0.779 -1.206
C6 0.732 1.883 -0.093
C7 0.627 1.283 1.388
C8 -0.734 1.202 1.759
C9 -0.702 0.585 3.151
C10 0.279 0.276 3.860
C11 1.657 0.254 3.253
C12 1.694 1.007 1.977
C13 -0.002 -1.278 -2.148
C14 -0.910 -2.486 -2.008
C15 0.598 -2.472 -1.634
H16 -3.404 0.771 -1.551
H17 -0.608 -0.640 -0.268
H18 1.690 0.096 -1.131
H19 0.966 1.254 -2.236
H20 -0.231 2.506 -0.379
H21 1.479 2.500 -0.202
H22 -1.611 1.618 1.300
H23 -1.740 0.521 3.701
H24 0.175 -0.301 4.894
H25 2.348 -0.050 3.660
H26 2.749 0.926 1.492
H27 0.362 -1.102 -3.121
H28 -1.091 -3.221 -3.049
H29 -1.566 -2.586 -1.201
H30 1.285 -3.100 -2.182
H31 0.762 -2.575 -0.522

Relaxed:
atom x y z
O1 -1.492 1.445 -2.705
C2 -1.527 0.609 -1.838
O3 -2.685 0.217 -1.265
C4 -0.334 -0.140 -1.298
C5 0.873 0.782 -1.182
C6 0.698 1.882 -0.130
C7 0.568 1.325 1.262
C8 -0.676 1.190 1.876
C9 -0.791 0.627 3.143
C10 0.344 0.192 3.817
C11 1.593 0.323 3.216
C12 1.700 0.883 1.950
C13 -0.054 -1.309 -2.217
C14 -0.832 -2.581 -2.056
C15 0.612 -2.521 -1.636
H16 -3.386 0.710 -1.712
H17 -0.603 -0.536 -0.316
H18 1.741 0.171 -0.929
H19 1.060 1.236 -2.157
H20 -0.179 2.485 -0.374
H21 1.560 2.549 -0.176
H22 -1.565 1.525 1.355
H23 -1.765 0.530 3.602
H24 0.258 -0.244 4.803
H25 2.481 -0.008 3.736
H26 2.674 0.987 1.489
H27 0.226 -1.031 -3.225
H28 -1.077 -3.143 -2.943
H29 -1.581 -2.606 -1.277
H30 1.338 -3.044 -2.238
H31 0.824 -2.504 -0.576